**Reaction enthalpies from bond strengths, computed (isolated molecules, 298.15 K, bond dissociation enthalpies in kJ/mol, from a machine-learned potential, ±2 kJ/mol)**

COc1cnc(C(=O)O)nc1 + CCl → COC + O=C(O)c1ncc(Cl)cn1; broken O-C in COc1cnc(C(=O)O)nc1 433.8, C-Cl in CCl 349.7; formed O-C in COC 349.5, C-Cl in O=C(O)c1ncc(Cl)cn1 404.8; ΔH 783.5 - 754.3 = 29.2 kJ/mol

COc1cnc(C(C)(C)C)nc1 + N → CC(C)(C)c1ncc(N)cn1 + CO; broken C-O in COc1cnc(C(C)(C)C)nc1 424.4, N-H in N 448.6; formed C-N in CC(C)(C)c1ncc(N)cn1 437.1, O-H in CO 438.1; ΔH 873.0 - 875.2 = -2.2 kJ/mol

COc1cnc(C(C)C)nc1 + Cl → CCl + CC(C)c1ncc(O)cn1; broken C-O in COc1cnc(C(C)C)nc1 275.2, Cl-H in Cl 431.1; formed C-Cl in CCl 349.7, O-H in CC(C)c1ncc(O)cn1 368.0; ΔH 706.3 - 717.7 = -11.4 kJ/mol

COc1cnc(C(F)(F)F)nc1 + Cl → COc1cnc(C(F)(F)F)nc1Cl + [H][H]; broken C-H in COc1cnc(C(F)(F)F)nc1 444.0, Cl-H in Cl 431.1; formed C-Cl in COc1cnc(C(F)(F)F)nc1Cl 375.6, H-H in [H][H] 435.4; ΔH 875.1 - 811.0 = 64.1 kJ/mol